Computed positions (Å) and forces (meV/Å, ±9), distorted molecules. Atoms in the order of the SMILES, hydrogens last

## CC[C@@H]1CC[C@H](OC(C)=O)CC1

Energy above the relaxed shape: 346 meV

atom x y z Fx Fy Fz
C1 -1.137 -3.434 -0.377 -1644 -620 433
C2 -0.083 -2.456 -0.774 -478 353 -2163
C3 -0.665 -1.186 -1.476 680 -151 1368
C4 0.467 -0.312 -1.999 -293 839 136
C5 1.256 0.396 -0.901 -1010 -1071 1574
C6 0.278 1.190 0.010 2060 -1165 266
O7 1.096 1.768 1.079 -110 -667 -510
C8 0.615 2.841 1.686 -1497 1293 -406
C9 1.556 3.299 2.767 -396 1362 -1210
O10 -0.442 3.402 1.374 1714 -963 605
C11 -0.782 0.314 0.589 -24 -263 139
C12 -1.564 -0.343 -0.522 -713 -1652 -530
H13 -1.831 -3.717 -1.194 507 282 138
H14 -0.729 -4.365 -0.005 240 -166 85
H15 -1.805 -3.060 0.425 467 -29 -319
H16 0.504 -2.194 0.062 735 363 988
H17 0.592 -2.928 -1.517 -211 171 416
H18 -1.229 -1.526 -2.332 -412 -112 -178
H19 0.027 0.472 -2.612 -111 88 -292
H20 1.124 -0.874 -2.637 370 -337 -285
H21 1.978 1.066 -1.281 815 674 -574
H22 1.789 -0.370 -0.289 -304 634 -233
H23 -0.133 1.989 -0.535 -681 1073 -699
H24 1.691 2.550 3.476 82 -1265 1265
H25 2.536 3.505 2.346 37 34 -180
H26 1.160 4.206 3.209 -7 -28 125
H27 -1.421 0.930 1.193 -432 183 358
H28 -0.327 -0.440 1.238 30 83 -56
H29 -2.362 -1.025 -0.107 712 838 -339
H30 -2.067 0.397 -1.140 -129 224 78

Bond to hydrogen, length, relaxed length, force on H away from its neighbour:
C1–H13 1.109 1.091 -491
C1–H14 1.082 1.090 262
C1–H15 1.109 1.088 -522
C2–H16 1.055 1.092 1283
C2–H17 1.109 1.092 -480
C3–H18 1.080 1.094 391
C4–H19 1.088 1.094 273
C4–H20 1.074 1.092 572
C5–H21 1.056 1.089 1192
C5–H22 1.116 1.092 -708
C6–H23 1.051 1.092 1445
C9–H24 1.040 1.090 1784
C9–H25 1.086 1.088 110
C9–H26 1.084 1.083 30
C11–H27 1.074 1.090 564
C11–H28 1.094 1.093 -78
C12–H29 1.129 1.090 -1134
C12–H30 1.087 1.094 168

## COCc1ccc(Br)cc1

Energy above the relaxed shape: 342 meV

atom x y z Fx Fy Fz
C1 -2.670 0.327 0.352 -1511 -221 -917
O2 -1.948 1.258 1.044 3913 -1048 2032
C3 -0.692 0.527 1.589 -1244 1118 -552
C4 0.278 0.130 0.504 -361 219 -27
C5 0.838 -1.143 0.466 -66 -8 38
C6 1.743 -1.498 -0.530 25 -17 21
C7 2.075 -0.564 -1.497 12 -7 -25
Br8 3.290 -1.036 -2.866 -14 7 22
C9 1.525 0.713 -1.486 10 22 -17
C10 0.630 1.052 -0.481 23 37 -22
H11 -3.522 0.914 0.022 -385 -425 -350
H12 -2.155 -0.081 -0.520 101 -4 -25
H13 -3.022 -0.501 0.974 31 -28 67
H14 -0.985 -0.363 2.161 -299 234 -165
H15 -0.220 1.229 2.275 -211 138 -97
H16 0.563 -1.871 1.218 -3 -13 -2
H17 2.175 -2.488 -0.558 -11 16 6
H18 1.796 1.425 -2.252 -10 -8 16
H19 0.185 2.038 -0.465 -1 -13 -1

Bond to hydrogen, length, relaxed length, force on H away from its neighbour:
C1–H11 1.086 1.086 179
C1–H12 1.092 1.092 69
C1–H13 1.094 1.094 49
C3–H14 1.098 1.098 -196
C3–H15 1.089 1.089 -64
C5–H16 1.082 1.082 8
C6–H17 1.081 1.081 -19
C9–H18 1.080 1.080 -19
C10–H19 1.082 1.082 -11

## CC(=O)N/C=C\S

Energy above the relaxed shape: 1524 meV

atom x y z Fx Fy Fz
C1 -1.237 1.148 1.772 -2722 2869 -210
C2 -0.475 1.213 0.519 1571 5812 -2640
O3 -0.252 2.383 -0.014 -571 -4050 1704
N4 -0.023 0.096 -0.079 -2427 -2033 4259
C5 0.795 0.021 -1.140 -1250 -1334 -1221
C6 0.955 -1.166 -1.755 3068 -772 -2155
S7 0.547 -2.910 -1.167 -266 2354 -629
H8 -1.257 0.202 2.195 260 -1715 1173
H9 -0.906 2.001 2.506 -773 -1818 -1554
H10 -2.381 1.317 1.417 2525 -2 1062
H11 -0.390 -0.773 0.445 1368 1458 -1727
H12 0.977 0.982 -1.590 582 29 -69
H13 1.720 -1.092 -2.653 -1893 -604 1771
H14 1.770 -3.113 -0.723 527 -195 235

Bond to hydrogen, length, relaxed length, force on H away from its neighbour:
C1–H8 1.036 1.088 2039
C1–H9 1.173 1.086 -2513
C1–H10 1.210 1.088 -2700
N4–H11 1.079 1.006 -2478
C5–H12 1.077 1.080 153
C6–H13 1.182 1.078 -2608
S7–H14 1.317 1.340 599

## C#CCC(C(=O)O)C(=O)O

Energy above the relaxed shape: 289 meV

atom x y z Fx Fy Fz
C1 -2.002 0.379 -2.483 1936 788 2322
C2 -1.262 0.736 -1.574 -1500 -385 -1765
C3 -0.422 1.193 -0.481 -512 -540 509
C4 0.426 0.042 0.020 1787 -1018 -1118
C5 1.418 0.512 1.050 1072 3576 1122
O6 1.637 1.699 1.337 -831 -2166 -860
O7 2.123 -0.443 1.627 158 -1378 125
C8 -0.397 -1.082 0.627 1637 -187 -2023
O9 -1.203 -0.887 1.457 -1592 -3 1590
O10 -0.086 -2.288 0.089 172 956 24
H11 -2.596 -0.004 -3.239 -692 -338 -866
H12 0.216 2.004 -0.789 123 318 43
H13 -1.056 1.487 0.361 114 327 -201
H14 1.075 -0.374 -0.832 -1003 440 1138
H15 2.755 -0.080 2.270 -427 267 -381
H16 -0.651 -2.915 0.526 -444 -657 341

Bond to hydrogen, length, relaxed length, force on H away from its neighbour:
C1–H11 1.035 1.062 1155
C3–H12 1.077 1.088 300
C3–H13 1.094 1.089 -133
C4–H14 1.149 1.090 -1570
O7–H15 0.972 0.965 -430
O10–H16 0.950 0.966 854

## CS/C=C/[C@H](O)C(F)(F)F

Energy above the relaxed shape: 3281 meV

atom x y z Fx Fy Fz
C1 -2.909 1.126 -1.877 6950 3244 2570
S2 -2.323 -0.334 -1.010 -312 -1321 337
C3 -0.864 0.056 -0.016 -4018 1072 -3524
C4 -0.226 -0.821 0.684 595 -1449 -1614
C5 1.071 -0.515 1.054 3083 8537 5907
O6 1.276 1.081 0.945 -74 -1584 -1115
C7 2.340 -1.131 0.638 -845 -2734 160
F8 2.078 -2.410 1.068 865 -530 -703
F9 3.438 -0.772 1.322 -751 500 -1249
F10 2.520 -1.167 -0.702 461 358 1580
H11 -2.162 1.637 -2.558 -690 -1459 -50
H12 -2.950 1.980 -1.194 -386 -280 671
H13 -3.799 1.095 -2.257 -4942 -1158 -2332
H14 -0.594 1.028 -0.342 986 715 792
H15 -0.228 -1.865 0.706 -1819 -1652 -45
H16 0.995 -0.305 2.203 1019 -2027 -1401
H17 2.145 1.274 1.316 -126 -231 16

Bond to hydrogen, length, relaxed length, force on H away from its neighbour:
C1–H11 1.133 1.087 -1083
C1–H12 1.094 1.087 215
C1–H13 0.968 1.086 5495
C3–H14 1.060 1.082 663
C4–H15 1.044 1.083 1654
C5–H16 1.171 1.097 -1805
O6–H17 0.964 0.960 -154

## C=CC/C=C\OCC(=C)B(O)O

Energy above the relaxed shape: 468 meV

atom x y z Fx Fy Fz
C1 -4.048 0.837 -1.377 -394 299 301
C2 -3.211 -0.142 -1.689 -57 -336 -614
C3 -1.720 -0.075 -1.610 165 1371 1807
C4 -1.143 -1.149 -0.728 -878 -954 -440
C5 -0.489 -0.940 0.409 933 -973 1081
O6 -0.154 0.314 0.877 -1014 -183 -975
C7 0.823 0.317 1.875 -301 27 2308
C8 2.180 -0.016 1.359 713 -1442 1323
C9 2.940 -0.926 2.034 363 1046 -1872
B10 2.693 0.676 0.083 -991 937 -735
O11 3.979 0.671 -0.263 708 -2099 3192
O12 1.857 1.392 -0.735 1810 17 -422
H13 -5.124 0.738 -1.504 269 -76 14
H14 -3.703 1.767 -0.945 95 57 -50
H15 -3.628 -1.044 -2.117 -4 -184 31
H16 -1.273 -0.143 -2.567 295 -109 -1188
H17 -1.456 0.946 -1.207 -113 -1003 -329
H18 -1.408 -2.207 -1.014 482 1208 529
H19 -0.127 -1.781 1.069 -479 985 -871
H20 0.493 -0.371 2.730 561 667 -1058
H21 0.806 1.340 2.317 -1 -570 -458
H22 3.940 -1.161 1.626 -627 89 523
H23 2.592 -1.430 2.904 -186 -330 554
H24 4.153 1.082 -1.045 624 1727 -3191
H25 0.969 1.309 -0.485 -1973 -170 539

Bond to hydrogen, length, relaxed length, force on H away from its neighbour:
C1–H13 1.088 1.081 -261
C1–H14 1.082 1.082 59
C2–H15 1.082 1.085 143
C3–H16 1.058 1.095 1206
C3–H17 1.129 1.089 -1051
C4–H18 1.128 1.081 -1381
C5–H19 1.129 1.082 -1397
C7–H20 1.146 1.093 -1351
C7–H21 1.115 1.089 -705
C9–H22 1.105 1.081 -779
C9–H23 1.064 1.086 670
O11–H24 0.900 0.959 3680
O12–H25 0.926 0.965 2052

## N#Cc1ccnc(-c2ccc(C(F)(F)F)cc2)n1

Energy above the relaxed shape: 479 meV

atom x y z Fx Fy Fz
N1 -4.384 -0.546 -3.512 28 -15 44
C2 -3.714 -0.827 -2.611 -46 64 -107
C3 -2.912 -1.221 -1.477 1086 819 188
C4 -3.273 -2.327 -0.720 157 -627 778
C5 -2.438 -2.622 0.348 -846 -159 -639
N6 -1.359 -1.901 0.634 625 -1666 2233
C7 -1.027 -0.891 -0.058 -3652 1939 -5305
C8 0.100 -0.045 0.141 1459 233 1126
C9 0.915 -0.378 1.225 405 255 103
C10 2.046 0.374 1.504 56 -43 99
C11 2.366 1.463 0.701 -38 -29 2
C12 3.566 2.301 1.029 65 19 17
F13 3.255 3.293 1.875 -19 -1 2
F14 4.532 1.584 1.610 -11 -2 -6
F15 4.089 2.870 -0.061 -8 -4 -5
C16 1.558 1.805 -0.377 -3 -20 17
C17 0.428 1.053 -0.658 -244 -58 -168
N18 -1.837 -0.479 -1.214 940 -728 1596
H19 -4.148 -2.914 -0.953 34 -3 35
H20 -2.639 -3.466 0.995 11 23 -8
H21 0.656 -1.230 1.836 0 12 -11
H22 2.681 0.112 2.338 -1 14 -17
H23 1.815 2.651 -0.998 -18 -20 2
H24 -0.206 1.304 -1.494 19 -6 23

Bond to hydrogen, length, relaxed length, force on H away from its neighbour:
C4–H19 1.079 1.079 -33
C5–H20 1.082 1.082 -25
C9–H21 1.080 1.080 -16
C10–H22 1.080 1.080 -17
C16–H23 1.080 1.080 -21
C17–H24 1.079 1.079 -30

## CC#C[C@@H]1CC[C@H]([S@](C)=O)CC1

Energy above the relaxed shape: 1718 meV

atom x y z Fx Fy Fz
C1 -0.145 -1.534 -4.031 -5056 -5153 470
C2 -0.604 -1.519 -2.638 -2191 694 6635
C3 -1.030 -1.462 -1.411 2649 -219 -7634
C4 -1.433 -1.322 -0.039 69 1115 626
C5 -2.014 0.116 0.232 -280 -1230 2387
C6 -0.961 1.178 0.136 1575 -1262 -631
C7 0.241 0.934 1.065 -1438 -1112 823
S8 1.421 2.263 0.780 3068 -4935 112
C9 2.422 1.847 2.274 -1449 4534 749
O10 0.864 3.511 1.084 -2445 4431 888
C11 0.822 -0.480 0.821 1375 412 -354
C12 -0.230 -1.563 0.910 -1663 409 456
H13 0.751 -1.162 -4.132 4551 2219 -705
H14 -0.083 -2.700 -4.303 -48 2478 245
H15 -0.920 -1.107 -4.674 444 89 -17
H16 -2.222 -2.051 0.122 -57 -116 410
H17 -2.443 0.099 1.324 457 39 -1992
H18 -2.781 0.303 -0.492 -669 156 -128
H19 -1.317 2.147 0.325 -738 1286 66
H20 -0.582 1.104 -0.892 6 435 2
H21 -0.148 0.959 2.126 540 308 -793
H22 1.784 1.919 3.204 556 11 -1156
H23 2.943 1.004 2.257 1720 -4010 -389
H24 3.228 2.625 2.316 -936 -240 22
H25 1.284 -0.502 -0.195 -315 7 521
H26 1.657 -0.718 1.528 -729 277 -442
H27 0.157 -2.535 0.683 497 -525 68
H28 -0.691 -1.578 1.917 505 -98 -238

Bond to hydrogen, length, relaxed length, force on H away from its neighbour:
C1–H13 0.975 1.087 5100
C1–H14 1.199 1.088 -2468
C1–H15 1.094 1.088 -270
C4–H16 1.086 1.092 180
C5–H17 1.173 1.094 -2022
C5–H18 1.071 1.089 593
C6–H19 1.049 1.090 1450
C6–H20 1.098 1.094 -29
C7–H21 1.130 1.096 -923
C9–H22 1.130 1.088 -1265
C9–H23 0.991 1.087 4321
C9–H24 1.121 1.087 -839
C11–H25 1.116 1.093 -605
C11–H26 1.120 1.091 -882
C12–H27 1.071 1.090 642
C12–H28 1.108 1.093 -425